# Reaction energies (computed, gas phase, 298.15 K, ±0.019 to 0.04 eV)

reaction	type	ΔH (eV)	ΔG (eV)	log10 K
C#CC(O)Cl + CC -> CC#CC(O)Cl + C	reverse of the exchange of groups with methane	-0.355	-0.367	6.2
OC(Cl)C#CCCl + Cl -> CC#CC(O)Cl + ClCl	reverse of the chlorination of a saturated carbon	0.993	0.958	-16.2
CC=CC(O)Cl -> CC#CC(O)Cl + [H][H]	reverse of the hydrogenation of the C#C bond to C=C	1.857	1.427	-24.1
CC#CC(O)(Cl)Cl + Cl -> CC#CC(O)Cl + ClCl	reverse of the chlorination of a saturated carbon	1.116	1.086	-18.4
CC#CC(O)O + Cl -> CC#CC(O)Cl + O	reverse of the exchange of chlorine for hydroxyl	0.013	-0.016	0.3
CC#CC(=O)Cl + [H][H] -> CC#CC(O)Cl	reverse of the loss of hydrogen from the alcohol	-0.495	-0.118	2.0
O=Cc1sc(Cl)cc1[N+](=O)[O-] + O -> O=Cc1ccc(Cl)s1 + O[N+](=O)[O-]	reverse of the nitration of the aromatic ring with nitric acid	1.033	0.976	-16.5
O=Cc1sc(Cl)cc1Cl + Cl -> O=Cc1ccc(Cl)s1 + ClCl	reverse of the chlorination of the aromatic ring	1.146	1.127	-19.0
O=C(O)c1ccc(Cl)s1 + O -> O=Cc1ccc(Cl)s1 + OO	reverse of the oxidation of the C(=O)-H group with hydrogen peroxide	3.739	3.681	-62.2
OC(O)c1ccc(Cl)s1 -> O=Cc1ccc(Cl)s1 + O	reverse of the hydration of the carbonyl group	0.113	-0.372	6.3
COC(O)c1ccc(Cl)s1 -> O=Cc1ccc(Cl)s1 + CO	reverse of the addition of methanol to the carbonyl group	0.316	-0.225	3.8
N#CC(O)c1ccc(Cl)s1 -> O=Cc1ccc(Cl)s1 + C#N	reverse of the addition of hydrogen cyanide to the carbonyl group	0.253	-0.208	3.5
ON=Cc1ccc(Cl)s1 + O -> O=Cc1ccc(Cl)s1 + NO	reverse of the oxime formation	0.558	0.486	-8.2
O=Cc1cc([N+](=O)[O-])c(Cl)s1 + O -> O=Cc1ccc(Cl)s1 + O[N+](=O)[O-]	reverse of the nitration of the aromatic ring with nitric acid	1.002	0.944	-16.0
CCCO + O=Cc1cccc(C(F)(F)F)c1 -> O=C(CCO)c1cccc(C(F)(F)F)c1 + C	reverse of the exchange of groups with methane	-0.477	-0.347	5.9
O=C(CCO)c1cc([N+](=O)[O-])cc(C(F)(F)F)c1 + O -> O=C(CCO)c1cccc(C(F)(F)F)c1 + O[N+](=O)[O-]	reverse of the nitration of the aromatic ring with nitric acid	1.185	1.121	-19.0
OCCC(O)(O)c1cccc(C(F)(F)F)c1 -> O=C(CCO)c1cccc(C(F)(F)F)c1 + O	reverse of the hydration of the carbonyl group	0.202	-0.313	5.3
N#CC(O)(CCO)c1cccc(C(F)(F)F)c1 -> O=C(CCO)c1cccc(C(F)(F)F)c1 + C#N	reverse of the addition of hydrogen cyanide to the carbonyl group	0.387	-0.114	1.9
O=C(c1cccc(C(F)(F)F)c1)C(Cl)CO + Cl -> O=C(CCO)c1cccc(C(F)(F)F)c1 + ClCl	reverse of the chlorination of a saturated carbon	1.156	1.116	-18.9
CCC(=O)c1cccc(C(F)(F)F)c1 + CO -> O=C(CCO)c1cccc(C(F)(F)F)c1 + C	reverse of the exchange of groups with methane	-0.312	-0.199	3.4
O=C(CCO)c1ccc(Cl)c(C(F)(F)F)c1 + Cl -> O=C(CCO)c1cccc(C(F)(F)F)c1 + ClCl	reverse of the chlorination of the aromatic ring	1.124	1.092	-18.5
O=CCC(=O)c1cccc(C(F)(F)F)c1 + [H][H] -> O=C(CCO)c1cccc(C(F)(F)F)c1	reverse of the loss of hydrogen from the alcohol	-0.919	-0.520	8.8